# Effects of one substituent, computed (isolated molecules, 298.15 K, ±0.5 kcal/mol)

## Bond dissociation enthalpy

| substituent | molecule | product | bond dissociation enthalpy (kcal/mol) |
| --- | --- | --- | --- |
| chloromethyl | O=[N+]([O-])c1ccc(-c2ccc(CCl)[nH]2)cc1 | O=[N+]([O-])c1ccc(-c2c[c]c(CCl)[nH]2)cc1 + [H] | 119.9 |
| methyl | Cc1ccc(-c2ccc([N+](=O)[O-])cc2)[nH]1 | Cc1[c]cc(-c2ccc([N+](=O)[O-])cc2)[nH]1 + [H] | 119.7 |
| H | O=[N+]([O-])c1ccc(-c2ccc[nH]2)cc1 | O=[N+]([O-])c1ccc(-c2c[c]c[nH]2)cc1 + [H] | 119.9 |
| cyano | N#Cc1ccc(-c2ccc([N+](=O)[O-])cc2)[nH]1 | N#Cc1[c]cc(-c2ccc([N+](=O)[O-])cc2)[nH]1 + [H] | 120.9 |
| 2-hydroxyethyl | O=[N+]([O-])c1ccc(-c2ccc(CCO)[nH]2)cc1 | O=[N+]([O-])c1ccc(-c2c[c]c(CCO)[nH]2)cc1 + [H] | 119.6 |
| methoxymethyl | COCc1ccc(-c2ccc([N+](=O)[O-])cc2)[nH]1 | COCc1[c]cc(-c2ccc([N+](=O)[O-])cc2)[nH]1 + [H] | 119.8 |

## Proton affinity

| substituent | molecule | product | proton affinity (kcal/mol) |
| --- | --- | --- | --- |
| H | [SiH3]OCc1ccc(Cl)cc1 | [SiH3][OH+]Cc1ccc(Cl)cc1 | 193.0 |
| 4-chlorophenyl | Clc1ccc(CO[SiH2]c2ccc(Cl)cc2)cc1 | Clc1ccc(C[OH+][SiH2]c2ccc(Cl)cc2)cc1 | 197.4 |
| phenyl | Clc1ccc(CO[SiH2]c2ccccc2)cc1 | Clc1ccc(C[OH+][SiH2]c2ccccc2)cc1 | 199.5 |
| trifluoromethoxy | FC(F)(F)O[SiH2]OCc1ccc(Cl)cc1 | FC(F)(F)O[SiH2][OH+]Cc1ccc(Cl)cc1 | 186.9 |
| isopropenyl | C=C(C)[SiH2]OCc1ccc(Cl)cc1 | C=C(C)[SiH2][OH+]Cc1ccc(Cl)cc1 | 198.1 |
| 2-hydroxyethyl | OCC[SiH2]OCc1ccc(Cl)cc1 | OCC[SiH2][OH+]Cc1ccc(Cl)cc1 | 210.5 |
| dimethylamino | CN(C)[SiH2]OCc1ccc(Cl)cc1 | CN(C)[SiH2][OH+]Cc1ccc(Cl)cc1 | 200.8 |

| substituent | molecule | product | proton affinity (kcal/mol) |
| --- | --- | --- | --- |
| methyl | Cc1nccc(C(F)(F)F)n1 | Cc1nc(C(F)(F)F)cc[nH+]1 | 209.0 |
| bromo | FC(F)(F)c1ccnc(Br)n1 | FC(F)(F)c1cc[nH+]c(Br)n1 | 201.1 |
| formyl | O=Cc1nccc(C(F)(F)F)n1 | O=Cc1nc(C(F)(F)F)cc[nH+]1 | 204.9 |
| H | FC(F)(F)c1ccncn1 | FC(F)(F)c1cc[nH+]cn1 | 203.2 |
| hydroxymethyl | OCc1nccc(C(F)(F)F)n1 | OCc1nc(C(F)(F)F)cc[nH+]1 | 212.5 |
| trifluoromethoxy | FC(F)(F)Oc1nccc(C(F)(F)F)n1 | FC(F)(F)Oc1nc(C(F)(F)F)cc[nH+]1 | 199.0 |
| tert-butyl | CC(C)(C)c1nccc(C(F)(F)F)n1 | CC(C)(C)c1nc(C(F)(F)F)cc[nH+]1 | 213.9 |
| 2-thienyl | FC(F)(F)c1ccnc(-c2cccs2)n1 | FC(F)(F)c1cc[nH+]c(-c2cccs2)n1 | 212.3 |
| ethyl | CCc1nccc(C(F)(F)F)n1 | CCc1nc(C(F)(F)F)cc[nH+]1 | 210.6 |
| ethynyl | C#Cc1nccc(C(F)(F)F)n1 | C#Cc1nc(C(F)(F)F)cc[nH+]1 | 206.0 |